Conformers, calculated (gas phase, atoms numbered as in the SMILES, hydrogens last, ±0.1 kcal/mol)

CCOc1cc(N[C@H]2COCCc3ccnnc32)cc(C(=O)O)c1

| conformer | shape | energy above the lowest (kcal/mol) |
| --- | --- | --- |
| 1 | C1-C2-O3-C4 179°; C2-O3-C4-C5 -179°; C5-C6-N7-C8 -17°; C6-N7-C8-C9 82°; C19-C20-C21-O22 -180°; hydrogen bond N7-H···N17 2.05 Å | 0.00 |
| 2 | C1-C2-O3-C4 -80°; C2-O3-C4-C5 179°; C5-C6-N7-C8 165°; C6-N7-C8-C9 85°; C19-C20-C21-O22 -179°; hydrogen bond N7-H···N17 2.05 Å | 1.78 |
| 3 | C1-C2-O3-C4 78°; C2-O3-C4-C5 -177°; C5-C6-N7-C8 -15°; C6-N7-C8-C9 83°; C19-C20-C21-O22 -2°; hydrogen bond N7-H···N17 2.06 Å | 1.90 |
| 4 | C1-C2-O3-C4 -79°; C2-O3-C4-C5 -3°; C5-C6-N7-C8 -77°; C6-N7-C8-C9 61°; C19-C20-C21-O22 2° | 2.16 |
| 5 | C1-C2-O3-C4 -81°; C2-O3-C4-C5 1°; C5-C6-N7-C8 21°; C6-N7-C8-C9 152°; C19-C20-C21-O22 -180° | 2.36 |

CC[C@H](Br)B(O)O

| conformer | shape | energy above the lowest (kcal/mol) |
| --- | --- | --- |
| 1 | C1-C2-C3-Br4 -65°; C2-C3-B5-O6 -55°; C3-B5-O6-H14 -179°; C3-B5-O7-H15 0° | 0.00 |
| 2 | C1-C2-C3-Br4 -169°; C2-C3-B5-O6 -1°; C3-B5-O6-H14 178°; C3-B5-O7-H15 -9° | 1.66 |
| 3 | C1-C2-C3-Br4 -176°; C2-C3-B5-O6 30°; C3-B5-O6-H14 177°; C3-B5-O7-H15 -176° | 4.55 |
| 4 | C1-C2-C3-Br4 60°; C2-C3-B5-O6 -145°; C3-B5-O6-H14 -177°; C3-B5-O7-H15 178° | 6.15 |

COc1ccc(-c2ccc([C@H]3CO3)o2)cc1

| conformer | shape | energy above the lowest (kcal/mol) |
| --- | --- | --- |
| 1 | C1-O2-C3-C4 179°; C5-C6-C7-C8 3°; C9-C10-C11-C12 -60° | 0.00 |
| 2 | C1-O2-C3-C4 178°; C5-C6-C7-C8 -9°; C9-C10-C11-C12 -62° | 0.05 |
| 3 | C1-O2-C3-C4 -1°; C5-C6-C7-C8 6°; C9-C10-C11-C12 -63° | 0.15 |
| 4 | C1-O2-C3-C4 179°; C5-C6-C7-C8 -176°; C9-C10-C11-C12 15° | 0.42 |

COc1coc(C(C)(C)C)n1

| conformer | shape | energy above the lowest (kcal/mol) |
| --- | --- | --- |
| 1 | C1-O2-C3-C4 -179°; O5-C6-C7-C8 -60° | 0.00 |
| 2 | C1-O2-C3-C4 -1°; O5-C6-C7-C8 -180° | 0.04 |

CC(=O)[C@H](CC(=O)O)c1ccccc1

| conformer | shape | energy above the lowest (kcal/mol) |
| --- | --- | --- |
| 1 | C1-C2-C4-C5 -153°; C2-C4-C5-C6 64°; C4-C5-C6-O7 7°; C5-C6-O8-H21 -180°; C2-C4-C9-C10 -126° | 0.00 |
| 2 | C1-C2-C4-C5 -169°; C2-C4-C5-C6 165°; C4-C5-C6-O7 -22°; C5-C6-O8-H21 177°; C2-C4-C9-C10 -129° | 1.03 |
| 3 | C1-C2-C4-C5 -162°; C2-C4-C5-C6 59°; C4-C5-C6-O7 -158°; C5-C6-O8-H21 179°; C2-C4-C9-C10 -125° | 1.89 |
| 4 | C1-C2-C4-C5 -178°; C2-C4-C5-C6 74°; C4-C5-C6-O7 102°; C5-C6-O8-H21 6°; C2-C4-C9-C10 -122°; hydrogen bond O8-H···O3 1.86 Å | 3.10 |
| 5 | C1-C2-C4-C5 -169°; C2-C4-C5-C6 -77°; C4-C5-C6-O7 -112°; C5-C6-O8-H21 -4°; C2-C4-C9-C10 52°; hydrogen bond O8-H···O3 1.79 Å | 3.12 |

N=C(CCl)CC(N)=O

| conformer | shape | energy above the lowest (kcal/mol) |
| --- | --- | --- |
| 1 | N1-C2-C3-Cl4 2°; N1-C2-C5-C6 45°; C2-C5-C6-N7 -46°; C5-C6-N7-H14 174°; hydrogen bond N7-H···N1 2.04 Å | 0.00 |
| 2 | N1-C2-C3-Cl4 120°; N1-C2-C5-C6 -49°; C2-C5-C6-N7 -101°; C5-C6-N7-H14 169° | 1.98 |